Effects of one substituent, computed (gas phase, 298.15 K, ±0.02 eV)

**Bond dissociation enthalpy**

substituent	molecule	product	bond dissociation enthalpy (eV)
acetoxy	CC(=O)OCCCCCC(N)=O	CC(=O)OCC[CH]CCC(N)=O + [H]	4.218
mercapto	NC(=O)CCCCCS	NC(=O)CC[CH]CCS + [H]	4.268
amino	NCCCCCC(N)=O	NCC[CH]CCC(N)=O + [H]	4.188
H	CCCCCC(N)=O	CC[CH]CCC(N)=O + [H]	4.304
carboxy	NC(=O)CCCCCC(=O)O	NC(=O)CC[CH]CCC(=O)O + [H]	4.215
phenyl	NC(=O)CCCCCc1ccccc1	NC(=O)CC[CH]CCc1ccccc1 + [H]	4.310
methylsulfonyl	CS(=O)(=O)CCCCCC(N)=O	CS(=O)(=O)CC[CH]CCC(N)=O + [H]	4.276
nitro	NC(=O)CCCCC[N+](=O)[O-]	NC(=O)CC[CH]CC[N+](=O)[O-] + [H]	4.298
isopropyl	CC(C)CCCCCC(N)=O	CC(C)CC[CH]CCC(N)=O + [H]	4.309
acetyl	CC(=O)CCCCCC(N)=O	CC(=O)CC[CH]CCC(N)=O + [H]	4.257
cyano	N#CCCCCCC(N)=O	N#CCC[CH]CCC(N)=O + [H]	4.251
methoxy	COCCCCCC(N)=O	COCC[CH]CCC(N)=O + [H]	4.298

substituent	molecule	product	bond dissociation enthalpy (eV)
H	CC(C)CNC(=O)c1ccccc1	CC(C)C[N]C(=O)c1ccccc1 + [H]	4.585
dimethylamino	CC(C)C(NC(=O)c1ccccc1)N(C)C	CC(C)C([N]C(=O)c1ccccc1)N(C)C + [H]	4.559
ethyl	CCC(NC(=O)c1ccccc1)C(C)C	CCC([N]C(=O)c1ccccc1)C(C)C + [H]	4.545
methylsulfonyl	CC(C)C(NC(=O)c1ccccc1)S(C)(=O)=O	CC(C)C([N]C(=O)c1ccccc1)S(C)(=O)=O + [H]	4.692
vinyl	C=CC(NC(=O)c1ccccc1)C(C)C	C=CC([N]C(=O)c1ccccc1)C(C)C + [H]	4.618
nitro	CC(C)C(NC(=O)c1ccccc1)[N+](=O)[O-]	CC(C)C([N]C(=O)c1ccccc1)[N+](=O)[O-] + [H]	4.745
formyl	CC(C)C(C=O)NC(=O)c1ccccc1	CC(C)C(C=O)[N]C(=O)c1ccccc1 + [H]	4.692
acetamido	CC(=O)NC(NC(=O)c1ccccc1)C(C)C	CC(=O)NC([N]C(=O)c1ccccc1)C(C)C + [H]	4.630
tert-butyl	CC(C)C(NC(=O)c1ccccc1)C(C)(C)C	CC(C)C([N]C(=O)c1ccccc1)C(C)(C)C + [H]	4.552
ethynyl	C#CC(NC(=O)c1ccccc1)C(C)C	C#CC([N]C(=O)c1ccccc1)C(C)C + [H]	4.662
bromo	CC(C)C(Br)NC(=O)c1ccccc1	CC(C)C(Br)[N]C(=O)c1ccccc1 + [H]	4.585
carboxy	CC(C)C(NC(=O)c1ccccc1)C(=O)O	CC(C)C([N]C(=O)c1ccccc1)C(=O)O + [H]	4.662

**Proton affinity**

substituent	molecule	product	proton affinity (eV)
ethynyl	C#CCNC(=O)OCC=O	C#CCNC(=[OH+])OCC=O	8.977
benzyl	O=CCOC(=O)NCCc1ccccc1	O=CCOC(=[OH+])NCCc1ccccc1	9.300
isopropyl	CC(C)CNC(=O)OCC=O	CC(C)CNC(=[OH+])OCC=O	9.134
bromo	O=CCOC(=O)NCBr	O=CCOC(=[OH+])NCBr	8.799
methylsulfonyl	CS(=O)(=O)CNC(=O)OCC=O	CS(=O)(=O)CNC(=[OH+])OCC=O	8.921
trifluoromethyl	O=CCOC(=O)NCC(F)(F)F	O=CCOC(=[OH+])NCC(F)(F)F	8.747
carboxy	O=CCOC(=O)NCC(=O)O	O=CCOC(=[OH+])NCC(=O)O	9.083
cyclopropyl	O=CCOC(=O)NCC1CC1	O=CCOC(=[OH+])NCC1CC1	9.174
hydroxy	O=CCOC(=O)NCO	O=CCOC(=[OH+])NCO	8.925
phenyl	O=CCOC(=O)NCc1ccccc1	O=CCOC(=[OH+])NCc1ccccc1	9.201
vinyl	C=CCNC(=O)OCC=O	C=CCNC(=[OH+])OCC=O	9.090
H	CNC(=O)OCC=O	CNC(=[OH+])OCC=O	9.060